Calculated positions (pm) and forces (nN, ±0.014), distorted molecules. Atoms in the order of the SMILES, hydrogens last

# O=C(CCF)[C@@H](O)CF

Energy above the relaxed shape: 320 zJ

17
positions, forces
O 162.8 20.4 -75.6 2.611 1.504 0.672
C 58.4 5.4 -15.6 2.473 1.869 -2.519
C -19.7 -100.0 -72.3 -9.294 -2.543 12.282
C 35.0 -228.1 -102.3 3.499 -1.911 -3.712
F 113.3 -285.0 -2.8 -0.690 0.808 0.126
C 21.2 106.0 92.3 -0.479 -0.481 0.311
O 124.0 199.5 108.8 -0.100 -0.228 -0.114
C -104.9 183.8 57.1 -0.064 -0.124 -0.069
F -215.3 99.8 57.2 0.052 0.046 -0.048
H -109.9 -71.1 -117.4 -1.390 0.790 -2.119
H -92.1 -135.3 44.1 2.461 1.420 -4.268
H 100.9 -199.9 -184.1 1.020 -1.682 -0.695
H -36.0 -303.6 -135.6 -0.226 0.519 0.192
H 3.7 50.8 185.2 -0.014 0.042 0.021
H 192.0 175.1 44.4 0.106 -0.053 -0.086
H -96.0 229.1 -41.6 0.005 0.005 -0.001
H -120.4 261.3 131.6 0.026 0.023 0.027

Bond to hydrogen, length, relaxed length, force on H away from its neighbour:
C3–H10 104.9 109.3 2.324
C3–H11 141.6 108.9 -5.123
C4–H12 108.8 108.8 0.705
C4–H13 108.9 108.9 -0.271
C6–H14 109.5 109.5 -0.001
O7–H15 96.8 96.8 0.145
C8–H16 109.0 109.0 0.003
C8–H17 108.6 108.6 0.031

# C#CCC(CO)CO

Energy above the relaxed shape: 20 zJ

18
positions, forces
C 13.5 80.2 -305.1 0.298 0.379 2.006
C 28.7 97.7 -186.2 0.159 -0.383 -0.202
C 44.9 107.3 -40.1 0.860 0.187 -0.318
C -56.7 23.9 37.8 -0.245 0.919 0.331
C -21.0 31.0 187.6 -1.474 -1.539 0.793
O 106.3 -20.6 221.4 0.678 -1.551 -1.649
C -69.4 -118.1 -14.3 -0.004 0.238 1.966
O 53.6 -187.8 -4.3 0.492 -0.168 -0.633
H 3.6 70.8 -408.7 -0.167 -0.131 -1.129
H 37.7 212.6 -10.1 -0.078 -0.350 -0.035
H 145.6 74.5 -8.4 -0.496 0.264 -0.605
H -154.6 71.3 24.2 -0.038 -0.121 0.252
H -24.3 134.7 223.4 0.030 -0.384 -0.213
H -97.3 -28.8 245.0 0.557 1.094 -0.794
H 118.8 -104.2 168.8 -0.436 1.942 1.192
H -140.3 -171.6 47.9 -0.110 -0.227 0.312
H -108.4 -120.4 -113.4 -0.217 0.134 -1.468
H 106.5 -157.4 -78.8 0.192 -0.302 0.195

Bond to hydrogen, length, relaxed length, force on H away from its neighbour:
C1–H9 104.5 106.2 1.147
C3–H10 109.7 109.1 -0.340
C3–H11 110.5 109.0 -0.704
C4–H12 109.6 109.4 -0.050
C5–H13 109.8 109.1 -0.433
C5–H14 112.7 109.6 -1.362
O6–H15 99.6 96.3 -2.315
C7–H16 108.4 108.9 0.363
C7–H17 106.5 109.0 1.442
O8–H18 96.3 95.9 -0.141

# CS/C=C/CN

Energy above the relaxed shape: 32 zJ

15
positions, forces
C -198.0 39.5 -243.6 -0.886 -3.543 -0.113
S -40.2 -46.5 -214.2 -0.314 1.021 0.754
C -7.1 16.6 -51.7 2.066 -2.483 -1.258
C 98.5 -20.5 21.8 1.354 -1.218 -2.217
C 124.1 29.6 158.1 -0.613 -1.112 1.006
N 118.8 -75.7 261.5 3.220 -0.357 -0.129
H -189.9 144.8 -236.9 0.250 1.531 -0.117
H -273.5 -0.1 -172.6 0.700 0.660 -0.544
H -229.3 4.9 -343.8 0.224 0.790 0.643
H -77.8 82.0 -12.4 -1.894 1.802 0.861
H 174.0 -92.0 -21.4 -1.372 1.155 0.723
H 219.5 81.2 165.2 0.106 -0.118 0.151
H 46.4 98.3 183.8 -0.678 1.225 0.222
H 39.2 -134.9 253.0 -1.435 -0.162 -0.483
H 197.3 -140.5 243.5 -0.733 0.809 0.502

Bond to hydrogen, length, relaxed length, force on H away from its neighbour:
C1–H7 105.8 108.7 1.535
C1–H8 110.9 108.7 -1.060
C1–H9 110.5 108.8 -0.894
C3–H10 104.0 108.5 2.746
C4–H11 112.6 108.6 -1.931
C5–H12 108.7 109.2 0.047
C5–H13 106.9 109.1 1.334
N6–H14 99.6 101.3 1.285
N6–H15 103.4 101.2 -1.151

# OCC(=S)[C@@H]1CO1

Energy above the relaxed shape: 396 zJ

13
positions, forces
O 30.0 249.3 -28.6 3.148 0.678 -0.376
C -5.3 124.6 26.6 -6.297 3.647 -2.890
C 74.8 7.8 -4.3 9.223 13.438 -4.434
S 227.5 39.6 -78.5 -3.150 -1.454 1.562
C 34.7 -111.3 23.8 1.242 -12.216 6.700
C -93.8 -145.6 -17.3 -4.633 -11.811 -5.120
O -98.6 -121.6 112.5 2.024 2.486 2.512
H 120.6 246.1 -68.6 -1.441 -0.442 1.045
H -19.6 134.0 134.6 -0.059 -0.277 -0.115
H -113.1 126.2 -28.7 2.938 -2.157 2.934
H 113.8 -187.9 60.1 -2.871 1.751 -1.675
H -156.3 -104.8 -90.8 -0.843 3.030 -1.041
H -105.4 -262.6 -43.2 0.720 3.324 0.897

Bond to hydrogen, length, relaxed length, force on H away from its neighbour:
O1–H8 99.1 96.7 -1.725
C2–H9 109.3 109.6 -0.130
C2–H10 121.2 109.3 -3.981
C5–H11 115.9 108.3 -3.640
C6–H12 104.8 108.3 2.414
C6–H13 120.4 108.2 -3.493